Bonds broken and formed (computed, gas phase, 298.15 K, bond dissociation enthalpies in kcal/mol, ±0.5 kcal/mol)

NCc1nc(S)cs1 + hydrogen, [H][H] -> Cc1nc(S)cs1 + ammonia, N
Broken: C-N in NCc1nc(S)cs1 71.5, H-H in hydrogen, [H][H] 104.1
Formed: C-H in Cc1nc(S)cs1 88.1, N-H in ammonia, N 107.2
ΔH = 175.6 - 195.3 = -19.7 kcal/mol